## Reaction enthalpies from bond strengths, calculated (gas phase, 298.15 K, bond dissociation enthalpies in kcal/mol, from a machine-learned potential, ±0.5 kcal/mol)

C#CC1CCCC(C=O)C1 + F → O=CF + C#CC1CCCCC1: ΔH -0.5 kcal/mol
  broken: C-C in C#CC1CCCC(C=O)C1 82.7, F-H in F 136.3
  formed: C-F in O=CF 120.5, C-H in C#CC1CCCCC1 99.0

C#CC1CCCC(CO)C1 + ClCl → OCC1CCCC(Cl)C1 + C#CCl: ΔH -13.6 kcal/mol
  broken: C-C in C#CC1CCCC(CO)C1 124.5, Cl-Cl in ClCl 57.8
  formed: C-Cl in OCC1CCCC(Cl)C1 86.3, C-Cl in C#CCl 109.6